## Computed enthalpies of homolysis (gas phase, 298.15 K, machine-learned potential, ±2 kJ/mol)

### CC(=O)Oc1ccc(C(=O)O)o1

bond  radicals formed                                   enthalpy of homolysis (kJ/mol)
C-H   CC(=O)Oc1[c]cc(C(=O)O)o1 + [H] (hydrogen atom)    507
C-H   CC(=O)Oc1c[c]c(C(=O)O)o1 + [H] (hydrogen atom)    505
C-C   CC(=O)Oc1cc[c]o1 + O=[C]O                         478
O-H   CC(=O)Oc1ccc(C([O])=O)o1 + [H] (hydrogen atom)    462
C-O   CC(=O)Oc1ccc([C]=O)o1 + [OH] (hydroxyl radical)   453
C-O   CC([O])=O + O=C(O)c1cc[c]o1                       446
C-H   [CH2]C(=O)Oc1ccc(C(=O)O)o1 + [H] (hydrogen atom)  410
C-C   [CH3] (methyl radical) + O=[C]Oc1ccc(C(=O)O)o1    403
C-O   C[C]=O (acetyl radical) + [O]c1ccc(C(=O)O)o1      238

### FC(F)(F)C=CC1CC1c1ccncc1

bond  radicals formed                                    enthalpy of homolysis (kJ/mol)
C-F   [F] (fluorine atom) + F[C](F)C=CC1CC1c1ccncc1      480
C-H   FC(F)(F)[C]=CC1CC1c1ccncc1 + [H] (hydrogen atom)   476
C-H   FC(F)(F)C=CC1CC1c1[c]cncc1 + [H] (hydrogen atom)   475
C-C   [CH]=CC(F)(F)F + [CH]1CC1c1ccncc1                  469
C-C   FC(F)(F)C=CC1[CH]C1 + [c]1ccncc1                   468
C-C   F[C](F)F + [CH]=CC1CC1c1ccncc1                     463
C-H   FC(F)(F)C=[C]C1CC1c1ccncc1 + [H] (hydrogen atom)   455
C-H   FC(F)(F)C=CC1[CH]C1c1ccncc1 + [H] (hydrogen atom)  454
C-H   FC(F)(F)C=CC1CC1c1c[c]ncc1 + [H] (hydrogen atom)   449
C-H   FC(F)(F)C=CC1C[C]1c1ccncc1 + [H] (hydrogen atom)   409
C-H   FC(F)(F)C=C[C]1CC1c1ccncc1 + [H] (hydrogen atom)   400

### NC1CC(Cl)C(=O)O1

bond  radicals formed                            enthalpy of homolysis (kJ/mol)
N-H   [NH]C1CC(Cl)C(=O)O1 + [H] (hydrogen atom)  437
C-H   NC1[CH]C(Cl)C(=O)O1 + [H] (hydrogen atom)  417
C-H   N[C]1CC(Cl)C(=O)O1 + [H] (hydrogen atom)   407
C-N   [NH2] (amino radical) + O=C1O[CH]CC1Cl     389
C-H   NC1C[C](Cl)C(=O)O1 + [H] (hydrogen atom)   381
C-Cl  NC1C[CH]C(=O)O1 + [Cl] (chlorine atom)     318